Calculated positions (Å), displacements from the relaxed shape (Å), forces (eV/Å, ±0.009) and work on the way back, half of force times distance (eV), distorted molecules. Atoms in the order of the SMILES, hydrogens last

## CC(=O)N[C@H]1N[C@H]1CC(=O)O

21
positions, displacements, forces, work
C 1.48 2.31 -0.46 -0.02 0.01 0.02 0.59 0.17 -1.25 0.02
C 0.38 1.68 0.33 -0.01 -0.01 0.00 -0.73 -0.24 -0.30 0.00
O 0.34 1.71 1.54 0.02 -0.04 0.00 -0.07 -0.06 0.08 0.00
N -0.59 1.02 -0.41 -0.04 0.01 -0.01 0.76 0.52 1.49 0.02
C -1.49 0.17 0.30 0.02 -0.04 0.01 -0.77 2.78 -0.95 0.07
N -1.88 -1.03 -0.39 0.00 0.00 0.01 -0.52 -0.97 -0.87 0.00
C -1.08 -1.07 0.85 0.03 0.02 -0.02 -1.39 -2.52 3.24 0.08
C 0.29 -1.62 0.85 -0.02 -0.02 0.04 0.50 0.89 -2.76 0.07
C 1.07 -1.39 -0.47 -0.02 -0.01 0.01 3.12 0.66 0.35 0.03
O 2.27 -1.09 -0.48 0.02 -0.01 0.00 -2.53 -0.60 0.31 0.02
O 0.45 -1.61 -1.62 0.02 0.00 0.01 -0.63 -0.09 0.16 0.01
H 1.93 3.12 0.11 0.01 -0.01 0.03 -0.12 -0.13 -0.14 0.00
H 1.18 2.66 -1.49 0.02 0.02 -0.03 0.11 -0.33 1.18 0.02
H 2.23 1.52 -0.62 -0.04 -0.02 0.01 -0.20 0.33 0.09 0.00
H -0.41 0.89 -1.37 0.02 0.02 0.01 -0.04 -0.33 -0.98 0.01
H -2.29 0.73 0.76 0.01 -0.02 -0.02 0.00 -0.08 0.37 0.00
H -2.86 -1.26 -0.24 -0.01 -0.01 0.02 0.63 0.14 -0.04 0.00
H -1.67 -1.44 1.76 -0.01 -0.04 0.01 0.89 0.76 -1.29 0.03
H 0.88 -1.17 1.58 0.00 -0.03 -0.03 0.71 0.63 1.22 0.03
H 0.30 -2.66 0.96 0.00 0.02 -0.01 -0.20 -1.51 0.39 0.02
H -0.51 -1.63 -1.41 0.02 0.00 0.02 -0.12 -0.04 -0.30 0.00

Sum of the work: 0.42 eV. Energy above the relaxed shape: 0.44 eV

## Cc1ccc(CO/C=C/C#N)cc1

24
positions, displacements, forces, work
C 2.92 0.68 -2.35 0.03 -0.02 -0.01 -0.88 -3.68 -0.17 -0.02
C 1.79 0.08 -1.43 0.00 -0.05 0.05 0.51 2.59 -5.71 0.21
C 0.48 0.08 -1.92 0.00 0.00 0.02 -0.77 -1.67 2.43 -0.02
C -0.51 -0.54 -1.08 0.02 -0.07 0.08 -1.35 2.18 -3.78 0.24
C -0.27 -0.99 0.19 -0.03 -0.01 0.08 -1.33 -0.57 -1.55 0.04
C -1.38 -1.66 0.93 -0.06 -0.05 -0.02 1.40 2.78 2.78 0.14
O -2.63 -1.06 0.80 -0.04 -0.09 -0.02 -0.26 3.00 0.93 0.14
C -2.74 0.27 1.38 0.00 0.04 -0.01 -0.27 -4.63 -2.04 0.08
C -1.80 0.93 2.01 0.00 -0.02 -0.02 1.57 0.43 0.79 0.01
C -2.18 2.17 2.57 -0.02 -0.04 -0.02 -1.46 7.50 2.66 0.16
N -2.47 3.31 3.00 -0.03 0.08 -0.06 1.71 -7.07 -2.54 0.23
C 1.01 -0.92 0.59 -0.06 0.01 0.02 2.37 0.17 -0.47 0.07
C 2.04 -0.43 -0.27 -0.03 -0.04 -0.05 3.05 -1.12 6.16 0.18
H 3.66 1.07 -1.73 -0.02 -0.06 0.01 1.44 0.64 0.95 0.03
H 2.55 1.45 -2.97 0.05 -0.01 0.04 -0.51 0.73 -0.78 0.03
H 3.39 -0.17 -3.01 0.05 -0.09 -0.05 -0.96 1.70 1.22 0.13
H 0.26 0.46 -2.89 0.03 -0.02 0.02 -0.35 0.19 -0.50 0.01
H -1.54 -0.49 -1.53 0.01 0.00 -0.01 1.16 -0.40 0.93 0.00
H -1.05 -1.63 1.99 -0.02 -0.02 -0.02 -0.44 -0.14 -0.30 -0.01
H -1.53 -2.64 0.72 -0.03 -0.01 0.08 -0.24 -2.96 -1.13 0.03
H -3.76 0.51 1.21 -0.01 -0.08 -0.07 -0.69 0.92 0.19 0.04
H -0.74 0.59 2.13 0.04 -0.05 0.01 -1.21 0.33 -0.15 0.03
H 1.33 -1.31 1.51 0.03 0.00 -0.05 0.26 -0.44 1.44 0.03
H 3.15 -0.33 0.22 0.06 0.02 0.06 -2.77 -0.48 -1.36 0.13

Sum of the work: 1.91 eV. Energy above the relaxed shape: 2.00 eV

## C[S@](=O)/C=C\[C@H](C=O)CF

19
positions, displacements, forces, work
C 1.89 2.31 -1.20 0.02 -0.05 -0.04 -0.67 1.15 -0.74 0.02
S 0.66 2.10 0.07 0.03 0.01 -0.04 -0.75 0.61 -0.08 0.01
O 1.32 1.35 1.15 0.04 0.07 -0.02 0.09 -0.61 0.39 0.02
C -0.46 1.10 -0.86 -0.06 0.05 0.02 0.69 -2.27 1.48 0.06
C -0.89 -0.15 -0.57 0.01 -0.01 -0.06 -0.03 0.87 1.31 0.04
C -0.68 -0.95 0.74 -0.05 -0.03 -0.01 1.80 3.07 -0.44 0.09
C 0.60 -1.73 0.48 -0.04 0.00 -0.09 -0.68 -2.90 1.44 0.05
O 0.64 -2.97 0.46 0.00 -0.03 -0.06 0.09 2.67 -0.35 0.03
C -1.81 -1.79 1.10 -0.01 0.04 0.02 -2.03 1.68 -5.16 0.01
F -2.97 -1.06 1.30 -0.03 -0.01 0.04 0.05 0.27 0.00 0.00
H 1.42 2.86 -2.06 0.00 0.01 -0.04 0.36 -0.68 0.66 0.02
H 2.53 3.06 -0.70 -0.10 0.06 0.02 0.42 -0.74 -0.41 0.05
H 2.30 1.35 -1.50 0.00 -0.05 -0.06 0.20 0.47 0.24 0.02
H -0.65 1.49 -1.80 0.05 -0.01 0.02 -0.51 0.87 -1.63 0.03
H -1.52 -0.65 -1.29 0.04 -0.02 -0.07 -0.18 -0.13 -0.33 -0.01
H -0.43 -0.20 1.58 0.01 0.03 0.00 -0.29 -1.13 -1.28 0.02
H 1.49 -1.10 0.49 -0.06 0.03 0.01 0.39 0.06 -0.43 0.01
H -1.63 -2.30 1.89 -0.01 0.09 -0.10 1.20 -3.26 5.65 0.44
H -2.00 -2.53 0.33 -0.01 -0.01 0.07 -0.17 0.03 -0.33 0.01

Sum of the work: 0.92 eV. Energy above the relaxed shape: 0.91 eV

## CC(=O)ON(C(=O)O)[C@H]1CO1

18
positions, displacements, forces, work
C -2.61 -1.08 -1.09 0.00 0.00 0.00 0.02 -0.42 -0.02 0.00
C -1.58 -0.08 -0.67 0.00 0.00 0.00 0.67 -10.33 -1.06 0.00
O -1.70 1.00 -0.57 0.01 -0.10 -0.01 -1.24 11.46 1.04 0.58
O -0.39 -0.75 -0.42 0.00 0.00 0.00 0.70 -0.69 0.12 0.00
N 0.61 0.10 0.05 0.00 0.00 0.00 -0.11 -0.03 -0.05 0.00
C 1.52 0.55 -0.87 0.00 0.00 0.00 0.02 -0.02 0.08 0.00
O 2.59 1.03 -0.56 0.00 0.00 0.00 0.01 0.01 -0.02 0.00
O 1.07 0.43 -2.12 0.00 0.00 0.00 -0.01 0.03 -0.04 0.00
C 1.02 -0.26 1.37 0.00 0.00 0.00 0.05 -0.01 -0.03 0.00
C 1.37 0.81 2.28 0.00 0.00 0.00 0.02 0.01 0.01 0.00
O 0.12 0.11 2.39 0.00 0.00 0.00 -0.04 0.02 0.01 0.00
H -3.53 -0.56 -1.33 0.00 0.00 0.00 -0.01 0.02 -0.01 0.00
H -2.78 -1.79 -0.29 0.00 0.00 0.00 -0.02 -0.01 -0.04 0.00
H -2.25 -1.63 -1.96 0.00 0.00 0.00 -0.04 -0.02 0.01 0.00
H 1.74 0.83 -2.67 0.00 0.00 0.00 0.00 -0.01 0.01 0.00
H 1.43 -1.26 1.47 0.00 0.00 0.00 -0.01 0.01 -0.01 0.00
H 2.08 0.61 3.07 0.00 0.00 0.00 0.00 0.00 0.00 0.00
H 1.30 1.83 1.92 0.00 0.00 0.00 0.00 -0.01 0.01 0.00

Sum of the work: 0.58 eV. Energy above the relaxed shape: 0.49 eV